Bond strengths (computed, gas phase, 298.15 K, from a machine-learned potential, ±0.5 kcal/mol):

CC(=O)OCC(=O)OC(C)=O

bond: radicals formed; bond dissociation enthalpy (kcal/mol)
C-C: [CH3] (methyl radical) + CC(=O)OC(=O)CO[C]=O; 96.6
C-O: C[C]=O (acetyl radical) + CC(=O)OC(=O)C[O]; 100.0
C-O: CC([O])=O + [CH2]C(=O)OC(C)=O; 82.3
C-C: [CH2]OC(C)=O + CC(=O)O[C]=O; 87.2
C-O: CC(=O)OC[C]=O + CC([O])=O; 89.8
C-O: CC(=O)OCC([O])=O + C[C]=O (acetyl radical); 91.9
C-C: CC(=O)OCC(=O)O[C]=O + [CH3] (methyl radical); 91.9
C-H: [CH2]C(=O)OCC(=O)OC(C)=O + [H] (hydrogen atom); 98.8
C-H: CC(=O)O[CH]C(=O)OC(C)=O + [H] (hydrogen atom); 91.5
C-H: [CH2]C(=O)OC(=O)COC(C)=O + [H] (hydrogen atom); 97.7

CNCOc1cc(C(F)(F)F)c[nH]1

C-N: [CH3] (methyl radical) + [NH]COc1cc(C(F)(F)F)c[nH]1; 84.9
C-N: C[NH] + [CH2]Oc1cc(C(F)(F)F)c[nH]1; 87.7
C-O: [CH2]NC + [O]c1cc(C(F)(F)F)c[nH]1; 49.9
C-O: CNC[O] + FC(F)(F)c1c[c][nH]c1; 108.6
C-C: CNCOc1c[c]c[nH]1 + F[C](F)F; 119.1
C-F: CNCOc1cc([C](F)F)c[nH]1 + [F] (fluorine atom); 121.4
C-H: [CH2]NCOc1cc(C(F)(F)F)c[nH]1 + [H] (hydrogen atom); 95.0
N-H: C[N]COc1cc(C(F)(F)F)c[nH]1 + [H] (hydrogen atom); 97.4
C-H: CN[CH]Oc1cc(C(F)(F)F)c[nH]1 + [H] (hydrogen atom); 96.6
C-H: CNCOc1[c]c(C(F)(F)F)c[nH]1 + [H] (hydrogen atom); 120.4
C-H: CNCOc1cc(C(F)(F)F)[c][nH]1 + [H] (hydrogen atom); 121.7
N-H: CNCOC1=CC(C(F)(F)F)=C[N]1 + [H] (hydrogen atom); 83.9